Reaction thermochemistry, computed (gas phase, 298.15 K, machine-learned potential, ±4 kJ/mol)

reaction,type,heat of reaction (kJ/mol)
COc1ccc2ccc(N)nc2c1 + chlorine (ClCl) ⇌ Nc1ccc2ccc(OCCl)cc2n1 + hydrogen chloride (Cl),chlorination of a saturated carbon,-124
COc1ccc2ccc(N)nc2c1 + chlorine (ClCl) ⇌ COc1ccc2ccc(N)nc2c1Cl + hydrogen chloride (Cl),chlorination of the aromatic ring,-102
COc1ccc2ccc(N)nc2c1 + nitric acid (O[N+](=O)[O-]) ⇌ COc1cc2nc(N)ccc2cc1[N+](=O)[O-] + water (O),nitration of the aromatic ring with nitric acid,-104
COc1ccc2ccc(N)nc2c1 + nitric acid (O[N+](=O)[O-]) ⇌ COc1cc([N+](=O)[O-])c2ccc(N)nc2c1 + water (O),nitration of the aromatic ring with nitric acid,-114
COc1ccc2ccc(N)nc2c1 + chlorine (ClCl) ⇌ COc1ccc2cc(Cl)c(N)nc2c1 + hydrogen chloride (Cl),chlorination of the aromatic ring,-124
COc1ccc2ccc(NC(C)=O)nc2c1 + methane (C) ⇌ ethane (CC) + COc1ccc2ccc(NC=O)nc2c1,exchange of groups with methane,37
COc1ccc2ccc(NC(C)=O)nc2c1 + water (O) ⇌ acetic acid (CC(=O)O) + COc1ccc2ccc(N)nc2c1,hydrolysis of the C(=O)-N bond,4
COc1ccc2ccc(NC(C)=O)nc2c1 + chlorine (ClCl) ⇌ COc1ccc2ccc(NC(=O)CCl)nc2c1 + hydrogen chloride (Cl),chlorination of a saturated carbon,-110
COc1ccc2ccc(NC(C)=O)nc2c1 + chlorine (ClCl) ⇌ COc1cc(Cl)c2ccc(NC(C)=O)nc2c1 + hydrogen chloride (Cl),chlorination of the aromatic ring,-121
COc1ccc2ccc(NC(C)=O)nc2c1 + chlorine (ClCl) ⇌ CC(=O)Nc1ccc2ccc(OCCl)cc2n1 + hydrogen chloride (Cl),chlorination of a saturated carbon,-124
COc1ccc2ccc(NC(C)=O)nc2c1 + chlorine (ClCl) ⇌ COc1ccc2ccc(NC(C)=O)nc2c1Cl + hydrogen chloride (Cl),chlorination of the aromatic ring,-102
COc1ccc2ccc(NC(C)=O)nc2c1 + nitric acid (O[N+](=O)[O-]) ⇌ COc1cc2nc(NC(C)=O)ccc2cc1[N+](=O)[O-] + water (O),nitration of the aromatic ring with nitric acid,-101
COc1ccc2ccc(NC(C)=O)nc2c1 + nitric acid (O[N+](=O)[O-]) ⇌ COc1ccc2ccc(NC(C)=O)nc2c1[N+](=O)[O-] + water (O),nitration of the aromatic ring with nitric acid,-91
COc1ccc2ccc(O)cc2n1 + nitric acid (O[N+](=O)[O-]) ⇌ COc1ccc2cc([N+](=O)[O-])c(O)cc2n1 + water (O),nitration of the aromatic ring with nitric acid,-136
COc1ccc2ccc(O)cc2n1 + chlorine (ClCl) ⇌ Oc1ccc2ccc(OCCl)nc2c1 + hydrogen chloride (Cl),chlorination of a saturated carbon,-123
COc1ccc2ccc(O)cc2n1 + chlorine (ClCl) ⇌ COc1ccc2cc(Cl)c(O)cc2n1 + hydrogen chloride (Cl),chlorination of the aromatic ring,-124
COc1ccc2ccc(O)cc2n1 + chlorine (ClCl) ⇌ COc1nc2cc(O)ccc2cc1Cl + hydrogen chloride (Cl),chlorination of the aromatic ring,-112
COc1ccc2ccc(O)cc2n1 + nitric acid (O[N+](=O)[O-]) ⇌ COc1ccc2c([N+](=O)[O-])cc(O)cc2n1 + water (O),nitration of the aromatic ring with nitric acid,-111